**Calculated conformers (isolated molecules, atoms numbered as in the SMILES, hydrogens last, machine-learned potential, ±0.1 kcal/mol)**

CC(=O)CCN(C)C(=O)Cc1ccc(F)cc1:

conformer,shape,relative energy (kcal/mol)
1,C1-C2-C4-C5 175°; C2-C4-C5-N6 -168°; C4-C5-N6-C7 -70°; C5-N6-C8-O9 -167°; N6-C8-C10-C11 -77°,0.00
2,C1-C2-C4-C5 -180°; C2-C4-C5-N6 -167°; C4-C5-N6-C7 -71°; C5-N6-C8-O9 -168°; N6-C8-C10-C11 -77°,0.04
3,C1-C2-C4-C5 -160°; C2-C4-C5-N6 67°; C4-C5-N6-C7 -110°; C5-N6-C8-O9 -2°; N6-C8-C10-C11 82°,0.20
4,C1-C2-C4-C5 -168°; C2-C4-C5-N6 68°; C4-C5-N6-C7 -117°; C5-N6-C8-O9 -5°; N6-C8-C10-C11 -76°,0.57
5,C1-C2-C4-C5 158°; C2-C4-C5-N6 -82°; C4-C5-N6-C7 73°; C5-N6-C8-O9 168°; N6-C8-C10-C11 78°,1.68

CC(=O)CCN(C)C(C)=O:

conformer,shape,relative energy (kcal/mol)
1,C1-C2-C4-C5 168°; C2-C4-C5-N6 -68°; C4-C5-N6-C7 116°; C5-N6-C8-C9 -175°,0.00
2,C1-C2-C4-C5 88°; C2-C4-C5-N6 52°; C4-C5-N6-C7 67°; C5-N6-C8-C9 172°,0.19
3,C1-C2-C4-C5 170°; C2-C4-C5-N6 -68°; C4-C5-N6-C7 106°; C5-N6-C8-C9 179°,0.38
4,C1-C2-C4-C5 169°; C2-C4-C5-N6 176°; C4-C5-N6-C7 -95°; C5-N6-C8-C9 -179°,1.77